## Computed reaction enthalpies from bond strengths (isolated molecules, 298.15 K, bond dissociation enthalpies in kJ/mol, from a machine-learned potential, ±2 kJ/mol)

OC(O)C(O)C[SiH3] + CCl -> CO + OC(Cl)C(O)C[SiH3]: ΔH 34 kJ/mol
  broken: O-C in OC(O)C(O)C[SiH3] 425, C-Cl in CCl 350
  formed: O-C in CO 384, C-Cl in OC(Cl)C(O)C[SiH3] 357

CN(C)CC(=O)CC=O + F -> CN(C)CC(=O)CF + C=O: ΔH 96 kJ/mol
  broken: C-C in CN(C)CC(=O)CC=O 322, F-H in F 570
  formed: C-F in CN(C)CC(=O)CF 428, C-H in C=O 368

CC(=O)C1CCC1 + ClCl -> Cl + CC(=O)C1CCC1Cl: ΔH -133 kJ/mol
  broken: H-C in CC(=O)C1CCC1 418, Cl-Cl in ClCl 242
  formed: H-Cl in Cl 431, C-Cl in CC(=O)C1CCC1Cl 362